Acidities of O=C(C=C(O)CO)Cc1ccccc1, computed (isolated molecules, 298.15 K, from a machine-learned potential, ±0.6 kcal/mol)

{"ion_formed": "O=C(C=C([O-])CO)Cc1ccccc1", "atom": "O", "deprotonation_enthalpy_kcal_per_mol": 329.2}